**Geometry, calculated (gas phase, Å, at the energy minimum)**

C[C@](CC(N)=O)(C[Si](C)(C)CS(C)(=O)=O)c1nnns1, C10H20N4O3S2Si:

Rotational constants (GHz): 0.448, 0.192, 0.177

40
C10H20N4O3S2Si
N -0.1720 3.0176 -0.7818
C -1.9135 0.1496 -0.9229
H 0.2824 -1.3707 1.6852
H 3.7480 0.9108 -1.1809
H -0.1453 -2.8780 0.8330
C 1.0378 1.0758 1.6984
H 2.8564 1.3590 -2.6366
O -2.9290 -2.5422 0.9571
C -0.4265 -1.8355 0.9974
H -1.4365 -2.9309 -1.7844
C 0.6002 2.1840 -1.4336
S 0.2406 2.2169 -3.0995
H -0.5061 2.2871 1.1652
C 1.6619 1.3153 -0.8070
C -0.5427 -2.3310 -1.9630
H 1.4918 -0.4354 -2.0225
C -1.7204 -2.8442 3.2412
O 1.4560 0.1435 2.3780
H 1.9954 -0.7641 -0.3883
N -1.0432 3.6601 -1.6024
H -1.9743 0.9529 -0.1941
H -0.6035 -1.9263 -2.9748
Si -0.4388 -0.9635 -0.6988
H 2.9387 1.4064 0.9100
C 1.2804 -0.1785 -0.9770
H -0.9404 -2.3833 3.8410
S -1.9841 -1.8605 1.7983
N -0.9655 3.3584 -2.8376
H 3.2992 2.6013 -1.4572
H 0.3248 -2.9921 -1.9176
H -1.9207 0.5797 -1.9260
H 1.8811 2.8124 0.7390
C 1.9292 1.7261 0.6606
H -2.8115 -0.4614 -0.8167
N -0.2127 1.5562 1.7935
H -0.8992 1.0422 2.3266
H -1.4520 -3.8534 2.9427
H -2.6660 -2.8452 3.7783
O -2.2925 -0.5266 2.2499
C 2.9726 1.5674 -1.5727

BrCSCBr, C2H4Br2S:

Rotational constants (GHz): 2.793, 0.616, 0.540

9
C2H4Br2S
H -1.0899 -0.5298 -1.0853
C -1.2144 -0.6268 -0.0117
H 1.5721 -0.1538 0.3655
S -0.5704 0.7965 0.8356
C 1.0875 0.8023 0.1965
H 1.6252 1.6025 0.6920
H -2.2624 -0.7161 0.2513
Br -0.3668 -2.3152 0.4769
Br 1.2192 1.1404 -1.7209

Nc1cncc2cncnc12, C7H6N4:

Rotational constants (GHz): 2.021, 1.190, 0.750

17
C7H6N4
C -0.4881 -0.1078 1.9783
N 0.1872 0.9914 2.2230
C -1.2926 -1.8385 0.3567
C -0.6770 -1.6135 -1.8136
H 1.2750 1.4337 -2.0454
N 0.0328 -0.5239 -1.6486
N 1.5578 1.7259 -1.1239
C 0.8411 1.1359 -0.1076
H -0.7426 -2.0090 -2.8182
N -1.3534 -2.3157 -0.8648
C -0.5693 -0.6713 0.6846
C 0.0971 -0.0427 -0.3783
C 0.8362 1.5932 1.1973
H 1.7376 2.7097 -1.0315
H 1.3847 2.4914 1.4528
H -1.8303 -2.3790 1.1283
H -0.9963 -0.5797 2.8108